Computed conformers of C=C(C)C[C@H](Br)CO (isolated molecules, atoms numbered as in the SMILES, hydrogens last, ±0.1 kcal/mol):

conformer: shape | ΔE (kcal/mol)
1: C1-C2-C4-C5 -118°; C2-C4-C5-Br6 -176°; C4-C5-C7-O8 -177°; C5-C7-O8-H19 -59° | 0.00
2: C1-C2-C4-C5 127°; C2-C4-C5-Br6 -59°; C4-C5-C7-O8 -176°; C5-C7-O8-H19 -59° | 0.01
3: C1-C2-C4-C5 -115°; C2-C4-C5-Br6 -178°; C4-C5-C7-O8 -74°; C5-C7-O8-H19 69° | 0.43
4: C1-C2-C4-C5 11°; C2-C4-C5-Br6 -167°; C4-C5-C7-O8 -175°; C5-C7-O8-H19 -60° | 0.93
5: C1-C2-C4-C5 -7°; C2-C4-C5-Br6 -70°; C4-C5-C7-O8 -177°; C5-C7-O8-H19 -59° | 0.96